Reaction enthalpies from bond strengths, calculated (isolated molecules, 298.15 K, bond dissociation enthalpies in kcal/mol, ±0.5 kcal/mol)

CC(C)CNCCl + hydrogen bromide, Br -> ClCBr + CC(C)CN; broken C-N in CC(C)CNCCl 86.1, Br-H in hydrogen bromide, Br 87.2; formed C-Br in ClCBr 64.6, N-H in CC(C)CN 99.1; ΔH 173.3 - 163.7 = 9.6 kcal/mol